# Electron affinities of radicals (calculated, isolated molecules, 298.15 K, machine-learned potential, ±0.5 kcal/mol)

{"radical": "C[C](CCF)C(N)=O", "anion": "C[C-](CCF)C(N)=O", "electron_affinity_kcal_per_mol": 36.0}
{"radical": "CC(CCF)C([NH])=O", "anion": "CC(CCF)C([NH-])=O", "electron_affinity_kcal_per_mol": 70.9}
{"radical": "[S]N1CCCCC1", "anion": "[S-]N1CCCCC1", "electron_affinity_kcal_per_mol": 30.1}
{"radical": "COCOC(=O)[CH]Br", "anion": "COCOC(=O)[CH-]Br", "electron_affinity_kcal_per_mol": 52.0}
{"radical": "CSc1cccc([O])c1", "anion": "CSc1cccc([O-])c1", "electron_affinity_kcal_per_mol": 55.4}
{"radical": "[C]#CC=CCC#N", "anion": "[C-]#CC=CCC#N", "electron_affinity_kcal_per_mol": 82.5}
{"radical": "C#CC=C[CH]C#N", "anion": "C#CC=C[CH-]C#N", "electron_affinity_kcal_per_mol": 48.3}
{"radical": "[NH]C(=O)C1CC(Cl)C1", "anion": "[NH-]C(=O)C1CC(Cl)C1", "electron_affinity_kcal_per_mol": 73.4}
{"radical": "NC(=O)[C]1CC(Cl)C1", "anion": "NC(=O)[C-]1CC(Cl)C1", "electron_affinity_kcal_per_mol": 39.5}